Calculated positions (Å) and forces (kJ/mol/Å, ±0.9), distorted molecules. Atoms in the order of the SMILES, hydrogens last

**Cc1ccc([C@@H](C[N+](=O)[O-])N=O)cc1**

Energy above the relaxed shape: 29.8 kJ/mol

C1: at (-1.278, 1.901, -3.337); force (71.2, 12.2, 108.9)
C2: at (-0.900, 1.187, -2.035); force (-137.9, 21.1, -172.8)
C3: at (-1.725, 0.178, -1.544); force (39.2, 0.6, 78.2)
C4: at (-1.420, -0.422, -0.345); force (9.0, -115.9, 70.1)
C5: at (-0.247, -0.076, 0.341); force (-90.7, -89.4, 142.9)
C6: at (0.085, -0.737, 1.687); force (92.3, -72.1, -116.4)
C7: at (1.410, -1.527, 1.541); force (-24.5, 2.1, 76.7)
N8: at (1.752, -2.339, 2.801); force (-157.1, 154.4, -162.3)
O9: at (2.886, -2.666, 2.928); force (183.1, -70.1, 40.6)
O10: at (0.822, -2.581, 3.528); force (-63.5, -54.2, 101.4)
N11: at (0.097, 0.314, 2.732); force (112.7, 28.1, 48.9)
O12: at (1.198, 0.485, 3.236); force (-96.6, -9.6, -39.4)
C13: at (0.545, 0.916, -0.136); force (120.1, 151.9, -55.0)
C14: at (0.199, 1.569, -1.335); force (143.8, -2.5, 80.6)
H15: at (-1.886, 1.303, -3.977); force (-32.8, -55.9, -35.7)
H16: at (-0.360, 2.173, -3.868); force (-31.3, 18.9, 2.4)
H17: at (-1.866, 2.781, -3.072); force (20.0, 16.1, -20.0)
H18: at (-2.611, -0.134, -2.031); force (-62.4, -7.4, -67.1)
H19: at (-2.025, -1.255, 0.072); force (28.2, 78.0, -41.9)
H20: at (-0.702, -1.413, 1.985); force (-31.5, -11.2, 1.4)
H21: at (2.265, -0.876, 1.416); force (5.7, 4.2, -19.1)
H22: at (1.378, -2.290, 0.760); force (-16.8, 34.1, -2.2)
H23: at (1.451, 1.249, 0.404); force (-60.6, -28.7, -31.2)
H24: at (0.864, 2.333, -1.733); force (-19.2, -4.8, 11.1)

Bond to hydrogen, length, relaxed length, force on H away from its neighbour:
C1–H15 1.066 1.089 71.5
C1–H16 1.095 1.089 -22.7
C1–H17 1.091 1.091 -2.7
C3–H18 1.058 1.083 85.3
C4–H19 1.111 1.083 -89.6
C6–H20 1.079 1.088 30.4
C7–H21 1.082 1.085 9.2
C7–H22 1.092 1.087 -21.8
C13–H23 1.106 1.082 -73.5
C14–H24 1.088 1.083 -19.2

**COC/N=C(\CCCl)OC**

Energy above the relaxed shape: 159.2 kJ/mol

C1: at (2.438, 1.194, -1.602); force (-558.0, -768.6, 184.3)
O2: at (1.024, 1.554, -1.440); force (10.4, -98.4, -27.0)
C3: at (0.110, 0.415, -1.710); force (226.7, 169.7, 179.3)
N4: at (0.279, -0.630, -0.696); force (-140.6, 127.7, 25.2)
C5: at (-0.235, -0.339, 0.444); force (83.6, -272.4, 63.4)
C6: at (-0.829, 0.868, 1.086); force (-27.3, 126.9, -193.9)
C7: at (-2.244, 0.732, 1.572); force (32.2, -185.5, -134.3)
Cl8: at (-3.336, 0.319, 0.127); force (59.0, 24.6, 112.6)
O9: at (-0.212, -1.373, 1.400); force (-162.9, 543.8, 69.9)
C10: at (0.208, -2.563, 1.059); force (296.9, -277.4, -289.9)
H11: at (2.494, 0.775, -2.566); force (79.3, -32.1, -118.8)
H12: at (2.658, 0.312, -0.787); force (-14.4, 203.6, -190.2)
H13: at (2.928, 1.975, -1.411); force (391.5, 580.3, 116.4)
H14: at (-0.818, 0.926, -1.739); force (-111.8, -2.2, 25.5)
H15: at (0.330, 0.037, -2.661); force (38.0, -76.1, -125.0)
H16: at (-0.748, 1.732, 0.400); force (-18.0, -55.7, 0.9)
H17: at (-0.228, 1.198, 1.889); force (80.8, -11.8, 114.9)
H18: at (-2.294, -0.059, 2.308); force (-39.9, -26.0, -13.2)
H19: at (-2.569, 1.627, 1.987); force (-77.0, 148.1, 49.6)
H20: at (0.121, -3.185, 1.892); force (1.9, -97.3, 134.8)
H21: at (1.296, -2.558, 0.685); force (-132.1, -7.6, 54.3)
H22: at (-0.373, -2.996, 0.256); force (-18.4, -13.6, -38.6)

Bond to hydrogen, length, relaxed length, force on H away from its neighbour:
C1–H11 1.053 1.093 125.8
C1–H12 1.221 1.091 -276.6
C1–H13 0.942 1.087 708.7
C3–H14 1.060 1.089 96.1
C3–H15 1.047 1.092 149.0
C6–H16 1.106 1.086 -45.4
C6–H17 1.056 1.092 129.7
C7–H18 1.082 1.084 11.9
C7–H19 1.039 1.085 171.5
C10–H20 1.043 1.084 165.5
C10–H21 1.150 1.087 -142.6
C10–H22 1.082 1.087 44.0

**C#CCC[C@@](O)(C#N)S(C)(=O)=O**

Energy above the relaxed shape: 50.0 kJ/mol

C1: at (-1.508, 1.033, 4.038); force (-47.1, -32.0, 285.8)
C2: at (-1.303, 1.114, 2.880); force (48.3, 64.4, -308.9)
C3: at (-1.049, 1.261, 1.428); force (-31.8, -121.7, 100.5)
C4: at (-0.272, 0.029, 0.967); force (213.6, -55.5, -7.6)
C5: at (0.002, 0.066, -0.550); force (-8.1, 104.4, -32.5)
O6: at (-1.182, 0.069, -1.306); force (203.7, 453.5, -52.3)
C7: at (0.794, 1.285, -0.961); force (-340.0, -502.1, 170.1)
N8: at (1.416, 2.173, -1.224); force (284.1, 407.2, -125.7)
S9: at (0.909, -1.436, -1.038); force (-52.5, 52.1, -65.4)
C10: at (1.425, -1.120, -2.704); force (-37.7, 0.4, 28.0)
O11: at (2.053, -1.540, -0.217); force (89.7, -36.9, 73.2)
O12: at (-0.128, -2.429, -1.051); force (16.2, -19.7, 1.4)
H13: at (-1.685, 0.933, 5.086); force (3.1, 3.4, -23.1)
H14: at (-2.006, 1.293, 0.918); force (-2.9, 20.6, -16.4)
H15: at (-0.485, 2.158, 1.237); force (13.0, 33.5, -11.9)
H16: at (0.766, -0.027, 1.475); force (-165.8, 10.2, -58.9)
H17: at (-0.772, -0.945, 1.144); force (2.9, 69.6, 16.8)
H18: at (-1.559, -0.731, -1.216); force (-201.9, -433.4, 50.0)
H19: at (0.529, -0.838, -3.256); force (16.0, 3.4, -9.5)
H20: at (1.785, -2.089, -3.036); force (14.5, 3.5, -14.9)
H21: at (2.196, -0.345, -2.720); force (-17.2, -25.2, 1.5)

Bond to hydrogen, length, relaxed length, force on H away from its neighbour:
C1–H13 1.068 1.063 -23.5
C3–H14 1.085 1.090 10.9
C3–H15 1.077 1.091 36.8
C4–H16 1.157 1.089 -175.1
C4–H17 1.109 1.091 -59.8
O6–H18 0.889 0.967 480.7
C10–H19 1.090 1.087 -7.5
C10–H20 1.086 1.087 6.2
C10–H21 1.093 1.085 -30.0